One bond to hydrogen stretched or pressed, calculated positions (Å) and forces (eV/Å, ±0.009). Atoms in the order of the SMILES, hydrogens last

molecule	bond	relaxed length (Å)	length (Å)	force on H, away from its neighbour (eV/Å)	energy above the relaxed shape (eV)
OC/C=C/c1ccncc1	C7–H17	1.082	1.299	-4.118	0.545
O=C(CCl)C(=O)COC(F)(F)F	C3–H13	1.088	1.196	-2.661	0.161

## OC/C=C/c1ccncc1

19
positions, forces
O 3.828 0.665 0.758 -0.007 -0.012 -0.006
C 3.102 -0.257 -0.046 0.004 0.006 0.023
C 1.657 -0.300 0.332 0.004 -0.009 -0.003
C 0.673 -0.014 -0.527 -0.003 0.005 -0.003
C -0.764 -0.019 -0.236 -0.062 -0.007 0.049
C -1.672 0.283 -1.251 -0.121 0.062 -0.230
C -3.035 0.282 -0.977 -2.535 0.732 -2.428
N -3.550 0.006 0.221 -0.054 0.102 -0.362
C -2.676 -0.281 1.192 0.053 -0.021 0.036
C -1.301 -0.309 1.020 -0.009 -0.002 0.020
H 3.414 1.525 0.661 0.002 0.007 0.002
H 3.204 -0.020 -1.108 -0.001 0.003 -0.012
H 3.574 -1.222 0.131 -0.006 0.000 0.001
H 1.444 -0.558 1.362 0.000 0.004 0.001
H 0.939 0.248 -1.546 0.004 0.000 -0.019
H -1.321 0.515 -2.247 0.002 0.000 0.011
H -3.888 0.561 -1.916 2.726 -0.880 2.958
H -3.105 -0.503 2.162 0.007 0.008 -0.032
H -0.667 -0.553 1.860 -0.004 0.002 -0.004

## O=C(CCl)C(=O)COC(F)(F)F

16
positions, forces
O -1.131 0.130 2.075 -0.001 0.032 -0.004
C -0.332 0.805 1.477 0.106 -0.002 0.058
C 0.049 2.226 1.810 2.343 0.098 0.579
Cl -0.854 2.851 3.183 0.046 -0.022 -0.038
C 0.399 0.215 0.267 0.026 0.015 -0.046
O 1.224 0.856 -0.332 -0.021 -0.028 0.007
C 0.007 -1.210 -0.073 -0.007 0.018 -0.014
O 0.736 -1.687 -1.191 -0.007 0.006 0.021
C 0.102 -1.572 -2.369 0.034 -0.013 -0.024
F -0.974 -2.363 -2.438 -0.008 -0.004 0.002
F 0.938 -1.920 -3.324 -0.014 0.011 0.013
F -0.329 -0.329 -2.600 -0.007 0.005 -0.002
H 1.220 2.271 2.050 -2.594 -0.128 -0.583
H -0.129 2.857 0.942 0.098 0.022 0.018
H -1.070 -1.272 -0.227 0.003 -0.003 0.003
H 0.249 -1.854 0.770 0.004 -0.009 0.010